Computed geometry (isolated molecules, Å, at the energy minimum)

46
C18H23NO3S
C -0.15 -0.43 1.95
C -1.50 -0.60 5.40
H -0.06 -1.30 -5.46
C -2.48 0.45 3.76
H 1.41 0.74 -2.33
H -1.93 1.36 3.52
H -0.62 -0.08 5.76
C -1.19 -0.63 1.05
H -3.32 0.33 3.08
C -0.98 -0.36 -0.30
H 1.97 2.60 -1.25
C 1.31 0.27 0.16
H -0.68 -3.25 4.12
C 1.46 0.09 -6.23
H 2.46 1.34 -4.62
C 0.26 0.09 -0.76
H 2.04 -0.70 -6.70
O -0.24 -0.67 3.30
H 2.45 2.80 0.43
C 1.09 0.01 1.50
O -2.18 -1.94 3.57
C 2.70 2.29 -0.50
H -2.14 -1.01 1.37
H -1.77 -0.51 -1.01
C 1.82 0.47 -4.77
H -3.66 -0.25 5.48
H 2.24 -0.38 -4.24
C 0.03 -0.25 -5.75
C 0.31 0.62 -4.50
H 3.39 0.51 0.49
C -1.68 -2.96 4.42
N 0.51 0.37 -2.11
C -2.75 0.30 5.28
H -0.02 1.65 -4.68
H -2.74 1.22 5.86
H 2.99 0.25 -1.19
C -0.30 0.16 -3.20
S -1.65 -2.25 6.11
O -1.42 -0.33 -3.15
C 2.67 0.77 -0.28
C -1.52 -0.74 3.87
H 1.88 0.14 2.22
H -2.36 -3.80 4.38
H 1.46 0.96 -6.88
H 3.68 2.61 -0.82
H -0.80 0.02 -6.38
SMILES: CCc1cc(O[C@]23CC[C@H]2SCO3)ccc1NC(=O)C1CCC1

32
C12H17NOS
C -0.89 0.03 0.65
S 2.94 -2.88 -2.50
C -3.74 2.51 0.91
H 5.08 -2.14 -3.20
C -2.13 0.63 0.45
H 0.98 0.22 1.73
C 1.85 -1.14 -0.47
C 0.00 0.63 1.53
H 0.56 -3.97 -0.27
H 1.58 -0.56 -1.35
H 0.27 2.29 2.85
C -2.43 1.80 1.12
H -2.85 4.46 0.64
H -3.14 3.60 -0.87
H 0.23 -2.86 -1.63
H -4.43 1.85 0.38
H -4.17 2.74 1.88
H -2.83 0.18 -0.23
C 4.54 -2.08 -2.26
H 2.88 -3.04 -0.12
H 0.73 -1.96 1.24
C 2.25 -2.58 -0.87
H 5.11 -2.59 -1.48
C 0.59 -1.75 0.17
C 0.77 -2.99 -0.70
O -0.65 -1.11 -0.04
N -1.58 2.39 1.98
H 4.41 -1.03 -2.00
C -3.55 3.81 0.12
H -4.50 4.33 -0.00
H 2.54 -0.58 0.16
C -0.40 1.80 2.16
SMILES: CCc1cc(O[C@@H]2C[C@H](SC)C2)ccn1

39
C14H18BrN4OP
N 2.31 1.65 -3.64
C -1.08 0.23 1.92
C -3.98 2.12 1.80
H -2.30 2.17 3.14
H 0.20 -4.47 1.81
H -2.21 3.35 1.86
H 2.36 -2.15 0.96
C 1.88 -0.36 -2.59
H 2.51 -1.17 2.43
H -2.12 3.42 -0.20
H -1.42 2.85 -1.60
Br 3.93 -2.06 -1.54
C -0.17 -3.59 1.29
N 4.12 0.40 -2.72
C -0.59 0.61 -0.75
H 4.27 2.25 -3.65
H 1.13 -2.35 -2.47
C -1.37 1.54 -0.06
H -4.29 1.11 2.09
H -0.11 -1.10 -2.63
H -4.19 2.24 0.74
C 2.10 -2.09 2.01
C -1.62 1.36 1.31
N -1.92 2.61 -0.76
C -2.49 2.31 2.08
N 1.45 0.71 -3.25
C -0.30 -0.72 1.26
O 0.71 -1.43 -0.75
C 3.25 -0.51 -2.35
C 0.83 -1.35 -2.16
H -0.39 0.79 -1.80
P 0.28 -2.11 2.29
H -1.25 -3.66 1.22
C -0.06 -0.50 -0.10
H -4.58 2.83 2.35
H 2.54 -2.93 2.55
H -1.27 0.08 2.98
H 0.26 -3.56 0.29
C 3.59 1.46 -3.34
SMILES: CCc1cc(P(C)C)c(OCc2nncnc2Br)cc1N

29
C9H15N2O2P
H 1.66 -2.09 2.55
H -2.70 1.49 0.77
C 1.64 -2.17 1.46
C -0.35 -0.64 1.47
C 0.82 3.32 -1.70
P 1.07 1.59 -2.28
H -1.71 -1.07 2.69
H -0.16 3.44 -1.26
H 2.21 -0.60 -0.73
H -0.37 2.06 -4.17
O -0.77 -1.27 2.59
H 0.94 3.99 -2.54
H 1.58 3.57 -0.96
H -1.33 1.70 -2.72
H 1.03 -3.63 -0.02
C -0.45 1.42 -3.29
H -3.50 0.31 2.71
N -0.66 1.05 -0.21
C 0.85 -1.03 0.89
N -2.21 0.98 1.49
H 2.67 -2.10 1.11
H 1.63 -4.34 1.48
H 0.02 -3.60 1.43
H -0.55 0.39 -3.63
C 1.28 -0.33 -0.25
O -3.12 -0.07 1.91
C -1.06 0.42 0.89
C 1.04 -3.52 1.06
C 0.50 0.70 -0.77
SMILES: CCc1cc(P(C)C)nc(NO)c1O

26
C8H14NOPS
C 2.30 2.57 1.01
H -0.10 -3.62 -0.52
H 2.58 1.90 1.82
H -2.46 2.25 2.68
C -0.09 -0.69 -0.78
H -1.72 -3.00 -3.28
C -1.68 -2.23 -2.51
H 2.79 2.21 0.10
H 2.69 3.56 1.23
O -2.47 1.31 2.47
C -0.60 0.53 1.33
N -1.07 0.95 2.59
H 1.58 -3.23 -0.91
H -2.19 -2.59 -1.62
H 0.52 3.30 0.05
H 0.61 -4.17 -2.05
P 0.08 -1.81 -2.19
C 0.79 2.60 0.84
H -1.09 0.17 3.24
C 0.50 0.55 -0.70
H -2.20 -1.35 -2.89
C 0.58 -3.36 -1.32
S -1.03 -1.00 0.63
H 0.32 2.96 1.76
C 0.22 1.25 0.51
H 1.13 0.93 -1.49
SMILES: CCc1cc(P(C)C)sc1NO

44
C19H24S
C -1.96 -0.77 0.10
C -2.91 -0.80 2.43
C -0.82 -1.30 -0.50
H 0.74 3.32 -1.06
H -1.92 -0.58 2.84
C -0.10 -0.52 -1.41
C 2.37 0.90 1.59
C -4.18 -1.86 0.54
H 0.80 -0.92 -1.86
C -0.49 0.77 -1.73
H -3.26 0.95 0.20
C 0.52 -2.67 1.14
H 2.03 0.86 2.62
H -3.44 0.14 2.31
H 2.96 4.24 -1.71
H 0.36 -3.00 -0.98
H -1.09 -3.40 -0.10
H -1.97 2.29 -1.41
C 3.21 0.98 -1.05
C -0.28 -2.67 -0.16
H 1.35 -1.97 1.06
H 3.91 -0.57 1.88
H -4.73 -0.94 0.33
H -4.76 -2.45 1.25
H 3.09 3.04 -3.00
C 2.39 3.62 -2.40
H -0.10 -2.35 1.98
H 0.91 2.36 1.00
H -2.29 -2.49 1.30
C 2.16 1.80 -0.65
C 3.84 0.14 -0.15
C 1.74 1.75 0.68
H 1.82 4.27 -3.07
S 0.48 1.75 -2.84
H 4.66 -0.49 -0.48
H 3.53 0.99 -2.09
C 1.45 2.71 -1.61
C -2.79 -1.54 1.10
H -4.10 -2.42 -0.39
C -2.36 0.53 -0.25
C -1.65 1.29 -1.15
C 3.42 0.09 1.18
H 0.92 -3.66 1.36
H -3.45 -1.41 3.16
SMILES: CCc1cc(S[C@H](C)c2ccccc2)ccc1C(C)C